# Geometry and vibrations of C#CCCC(O)(O)C(=O)OC, C7H10O4 (calculated, gas phase, Å, at the energy minimum)

21
C7H10O4
O 1.36 -2.01 0.48
H 2.32 -1.96 0.52
C 0.80 3.83 1.19
C -2.71 -1.52 0.15
C 0.51 1.60 -0.23
H 0.92 4.72 1.76
C 0.66 2.83 0.54
C 0.92 -0.90 -0.27
O -0.86 -1.63 -1.72
H -0.55 1.45 -0.45
H 1.02 1.70 -1.19
H 2.13 0.54 0.71
C -0.53 -1.25 -0.62
H -3.24 -1.36 1.08
H 1.20 -1.33 -2.11
H -3.12 -0.91 -0.64
O -1.35 -1.12 0.42
H -2.74 -2.56 -0.14
H 0.56 0.27 1.47
C 1.06 0.39 0.51
O 1.64 -0.78 -1.46

Harmonic vibrations (cm^-1): 44, 56, 82, 125, 140, 159, 172, 202, 221, 294, 326, 342, 356, 393, 463, 480, 491, 595, 644, 653, 659, 781, 798, 843, 956, 978, 1020, 1063, 1077, 1118, 1172, 1186, 1220, 1222, 1286, 1292, 1327, 1361, 1409, 1466, 1478, 1491, 1498, 1502, 1507, 1795, 2178, 3042, 3064, 3071, 3100, 3136, 3156, 3190, 3465, 3745, 3820
Zero-point energy: 103.9 kcal/mol
Entropy at 298.15 K (vibrations below 60 cm^-1 counted as 60): 462.7 J/(mol K)
Rotational constants (GHz): 1.512, 0.718, 0.589